Computed reaction enthalpies from bond strengths (gas phase, 298.15 K, bond dissociation enthalpies in kJ/mol, machine-learned potential, ±2 kJ/mol):

NCOC(=O)C(N)[N+](=O)[O-] + C → CC(=O)OCN + NC[N+](=O)[O-]
Broken: C-C in NCOC(=O)C(N)[N+](=O)[O-] 306, C-H in C 438
Formed: C-C in CC(=O)OCN 388, C-H in NC[N+](=O)[O-] 349
ΔH = 744 - 737 = 7 kJ/mol

CC(=O)Cc1c[nH]c(=O)nc1N + Cl → Nc1nc(=O)[nH]cc1Cl + CC(C)=O
Broken: C-C in CC(=O)Cc1c[nH]c(=O)nc1N 428, Cl-H in Cl 431
Formed: C-Cl in Nc1nc(=O)[nH]cc1Cl 410, C-H in CC(C)=O 403
ΔH = 859 - 813 = 46 kJ/mol

CC(=O)Nc1c[nH]c(=O)nc1N + O → CC(=O)NO + Nc1cc[nH]c(=O)n1
Broken: N-C in CC(=O)Nc1c[nH]c(=O)nc1N 463, O-H in O 496
Formed: N-O in CC(=O)NO 294, C-H in Nc1cc[nH]c(=O)n1 487
ΔH = 959 - 781 = 178 kJ/mol

CCc1c[nH]c(=O)nc1N + OO → Nc1nc(=O)[nH]cc1CO + CO
Broken: C-C in CCc1c[nH]c(=O)nc1N 323, O-O in OO 210
Formed: C-O in Nc1nc(=O)[nH]cc1CO 351, C-O in CO 384
ΔH = 533 - 735 = -202 kJ/mol

CS(=O)(=O)c1c[nH]c(=O)nc1N + C → CN + CS(=O)(=O)c1cnc(=O)[nH]c1
Broken: N-C in CS(=O)(=O)c1c[nH]c(=O)nc1N 470, C-H in C 438
Formed: N-C in CN 352, C-H in CS(=O)(=O)c1cnc(=O)[nH]c1 436
ΔH = 908 - 788 = 120 kJ/mol